Bond dissociation enthalpy by substituent (calculated, isolated molecules, 298.15 K, machine-learned potential, ±0.6 kcal/mol):

| substituent | molecule | product | bond dissociation enthalpy (kcal/mol) |
| --- | --- | --- | --- |
| methylthio | CSCOc1cccc(S(C)(=O)=O)c1 | CSCOc1c[c]cc(S(C)(=O)=O)c1 + [H] | 113.1 |
| isopropyl | CC(C)COc1cccc(S(C)(=O)=O)c1 | CC(C)COc1c[c]cc(S(C)(=O)=O)c1 + [H] | 113.0 |
| acetamido | CC(=O)NCOc1cccc(S(C)(=O)=O)c1 | CC(=O)NCOc1c[c]cc(S(C)(=O)=O)c1 + [H] | 112.9 |
| mercapto | CS(=O)(=O)c1cccc(OCS)c1 | CS(=O)(=O)c1c[c]cc(OCS)c1 + [H] | 113.2 |
| methoxycarbonyl | COC(=O)COc1cccc(S(C)(=O)=O)c1 | COC(=O)COc1c[c]cc(S(C)(=O)=O)c1 + [H] | 113.2 |
| fluoro | CS(=O)(=O)c1cccc(OCF)c1 | CS(=O)(=O)c1c[c]cc(OCF)c1 + [H] | 113.3 |
| acetoxy | CC(=O)OCOc1cccc(S(C)(=O)=O)c1 | CC(=O)OCOc1c[c]cc(S(C)(=O)=O)c1 + [H] | 113.3 |
| methylsulfonyl | CS(=O)(=O)COc1cccc(S(C)(=O)=O)c1 | CS(=O)(=O)COc1c[c]cc(S(C)(=O)=O)c1 + [H] | 113.3 |

| substituent | molecule | product | bond dissociation enthalpy (kcal/mol) |
| --- | --- | --- | --- |
| trimethylsilyl | C[Si](C)(C)NC(=S)Nc1ccc(N)cc1 | C[Si](C)(C)[NH] + Nc1ccc(N[C]=S)cc1 | 101.2 |
| 2-hydroxyethyl | Nc1ccc(NC(=S)NCCO)cc1 | Nc1ccc(N[C]=S)cc1 + [NH]CCO | 91.5 |
| cyclobutyl | Nc1ccc(NC(=S)NC2CCC2)cc1 | Nc1ccc(N[C]=S)cc1 + [NH]C1CCC1 | 91.1 |
| H | NC(=S)Nc1ccc(N)cc1 | [NH2] + Nc1ccc(N[C]=S)cc1 | 93.0 |
| chloromethyl | Nc1ccc(NC(=S)NCCl)cc1 | Nc1ccc(N[C]=S)cc1 + [NH]CCl | 90.4 |
| mercapto | Nc1ccc(NC(=S)NS)cc1 | Nc1ccc(N[C]=S)cc1 + [NH]S | 72.8 |

| substituent | molecule | product | bond dissociation enthalpy (kcal/mol) |
| --- | --- | --- | --- |
| trimethylsilyl | COC(=O)CC(CO)[Si](C)(C)C | [CH2]C(=O)OC + C[Si](C)(C)[CH]CO | 83.8 |
| fluoro | COC(=O)CC(F)CO | [CH2]C(=O)OC + OC[CH]F | 89.1 |
| carboxymethyl | COC(=O)CC(CO)CC(=O)O | [CH2]C(=O)OC + O=C(O)C[CH]CO | 85.4 |
| H | COC(=O)CCCO | [CH2]C(=O)OC + [CH2]CO | 87.5 |
| allyl | C=CCC(CO)CC(=O)OC | C=CC[CH]CO + [CH2]C(=O)OC | 85.7 |
| 2-thienyl | COC(=O)CC(CO)c1cccs1 | [CH2]C(=O)OC + OC[CH]c1cccs1 | 72.4 |